Heats of reaction, calculated (isolated molecules, 298.15 K, from a machine-learned potential, ±0.4 kcal/mol):

reaction: type | reaction enthalpy (kcal/mol) | ΔG (kcal/mol)
- N#CC[SiH3] + C (methane) → C#N (hydrogen cyanide) + CC[SiH3]: exchange of groups with methane | 11.4 | 10.9
- N#CC[SiH3] + O (water) → NC(=O)C[SiH3]: addition of water to the C≡N bond | -16.8 | -5.9
- N#CC[SiH3] + ClCl (chlorine) → N#CC([SiH3])Cl + Cl (hydrogen chloride): chlorination of a saturated carbon | -20.6 | -20.2
- N#CC[SiH3] + C (methane) → CC#N (acetonitrile) + C[SiH3]: exchange of groups with methane | 0.3 | -0.1
- COC(=O)N1CCCO1 + ClCl (chlorine) → COC(=O)N1OCCC1Cl + Cl (hydrogen chloride): chlorination of a saturated carbon | -28.4 | -27.8
- COC(=O)N1CCCO1 + ClCl (chlorine) → COC(=O)N1CCC(Cl)O1 + Cl (hydrogen chloride): chlorination of a saturated carbon | -33.2 | -32.2
- COC(=O)N1CCCO1 + O (water) → CO (methanol) + O=C(O)N1CCCO1: hydrolysis of the C(=O)-O bond | 3.5 | 2.6